**Conformers of C#C[C@H]1C[C@H]1/C=C\C1CCC1, calculated (gas phase, atoms numbered as in the SMILES, hydrogens last, ±0.4 kJ/mol)**

{"conformer": "1", "shape": "C4-C5-C6-C7 -140°; C6-C7-C8-C9 129°", "delta_e_kj_per_mol": 0.00}
{"conformer": "2", "shape": "C4-C5-C6-C7 -65°; C6-C7-C8-C9 127°", "delta_e_kj_per_mol": 5.25}
{"conformer": "3", "shape": "C4-C5-C6-C7 -147°; C6-C7-C8-C9 -173°", "delta_e_kj_per_mol": 7.19}
{"conformer": "4", "shape": "C4-C5-C6-C7 -77°; C6-C7-C8-C9 -178°", "delta_e_kj_per_mol": 10.00}